Conformers of OC/C=N/CCl (calculated, isolated molecules, atoms numbered as in the SMILES, hydrogens last, ±0.4 kJ/mol):

| conformer | shape | relative energy (kJ/mol) |
| --- | --- | --- |
| 1 | H7-O1-C2-C3 3°; O1-C2-C3-N4 -1°; C3-N4-C5-Cl6 115°; hydrogen bond O1-H···N4 2.06 Å | 0.0 |
| 2 | H7-O1-C2-C3 -70°; O1-C2-C3-N4 129°; C3-N4-C5-Cl6 -113° | 12.8 |
| 3 | H7-O1-C2-C3 -83°; O1-C2-C3-N4 -151°; C3-N4-C5-Cl6 110° | 17.5 |